**Proton affinities (calculated, gas phase, 298.15 K, ±1.9 kJ/mol)**

C#CCC#CCN:

ion formed	atom	proton affinity (kJ/mol)
C#CCC#CC[NH3+]	N	901.6

CC=CCN(C)C:

ion formed	atom	proton affinity (kJ/mol)
CC=CC[NH+](C)C	N	967.3

O=C(CCO)CC1CC1:

ion formed	atom	proton affinity (kJ/mol)
OCCC(=[OH+])CC1CC1	O	875.5

NCC=CC(N)C=O:

ion formed	atom	proton affinity (kJ/mol)
NC(C=O)C=CC[NH3+]	N	970.3
NCC=CC([NH3+])C=O	N	937.5

N#Cc1ccccc1S:

ion formed	atom	proton affinity (kJ/mol)
[NH+]#Cc1ccccc1S	N	810.8
N#Cc1ccccc1[SH2+]	S	759.2

CCC1CCC1C=O:

ion formed	atom	proton affinity (kJ/mol)
CCC1CCC1C=[OH+]	O	817.0

Nc1ncc(S)cn1:

ion formed	atom	proton affinity (kJ/mol)
Nc1ncc(S)c[nH+]1	N	905.7
[NH3+]c1ncc(S)cn1	N	850.6
Nc1ncc([SH2+])cn1	S	781.2

C#CN(C(=O)O)C(F)F:

ion formed	atom	proton affinity (kJ/mol)
C#CN(C(O)=[OH+])C(F)F	O	783.7
C#CN(C(=O)[OH2+])C(F)F	O	666.8